Proton affinities, computed (isolated molecules, 298.15 K, ±0.5 kcal/mol)

CN(C)CN=CCCc1ccccc1

ion formed	atom	proton affinity (kcal/mol)
C[NH+](C)CN=CCCc1ccccc1	N	238.2
CN(C)C[NH+]=CCCc1ccccc1	N	233.1

CN(C)CN=CCN

ion formed	atom	proton affinity (kcal/mol)
CN(C)C[NH+]=CCN	N	234.4
C[NH+](C)CN=CCN	N	231.8

CN(C)CN=CCO

ion formed	atom	proton affinity (kcal/mol)
C[NH+](C)CN=CCO	N	228.8
CN(C)C[NH+]=CCO	N	226.6

CN(C)CN=CC[N+](=O)[O-]

ion formed	atom	proton affinity (kcal/mol)
C[NH+](C)CN=CC[N+](=O)[O-]	N	225.7
CN(C)C[NH+]=CC[N+](=O)[O-]	N	218.7

COC(=O)CC=NCBr

ion formed	atom	proton affinity (kcal/mol)
COC(=O)CC=[NH+]CBr	N	222.0

COC(=O)CC=NCC(=O)OC

ion formed	atom	proton affinity (kcal/mol)
COC(=O)CC=[NH+]CC(=O)OC	N	230.1
COC(=O)CC=NCC(=[OH+])OC	O	217.5